Bonds broken and formed (computed, gas phase, 298.15 K, bond dissociation enthalpies in kJ/mol, machine-learned potential, ±2 kJ/mol)

CC(C)(CC(F)(F)F)c1[nH]ncc1S + hydrogen ([H][H]) -> methane (C) + CC(CC(F)(F)F)c1[nH]ncc1S
Broken: C-C in CC(C)(CC(F)(F)F)c1[nH]ncc1S 312.8, H-H in hydrogen ([H][H]) 435.4
Formed: C-H in methane (C) 438.0, C-H in CC(CC(F)(F)F)c1[nH]ncc1S 361.8
ΔH = 748.2 - 799.8 = -51.6 kJ/mol